Conformers of COC(=O)[C@@H]1CC[C@@H](C(C)C)[C@H]([N+](=O)[O-])C1, computed (isolated molecules, atoms numbered as in the SMILES, hydrogens last, ±0.1 kcal/mol)

| conformer | shape | ΔE (kcal/mol) |
| --- | --- | --- |
| 1 | C1-O2-C3-O4 -1°; O2-C3-C5-C6 -72°; C7-C8-C9-C10 61°; C8-C12-N13-O14 118°; C3 on C5 equatorial; C9 on C8 equatorial; N13 on C12 equatorial | 0.00 |
| 2 | C1-O2-C3-O4 1°; O2-C3-C5-C6 -166°; C7-C8-C9-C10 60°; C8-C12-N13-O14 -62°; C3 on C5 equatorial; C9 on C8 equatorial; N13 on C12 equatorial | 0.03 |
| 3 | C1-O2-C3-O4 0°; O2-C3-C5-C6 67°; C7-C8-C9-C10 61°; C8-C12-N13-O14 118°; C3 on C5 equatorial; C9 on C8 equatorial; N13 on C12 equatorial | 0.66 |
| 4 | C1-O2-C3-O4 0°; O2-C3-C5-C6 118°; C7-C8-C9-C10 61°; C8-C12-N13-O14 120°; C3 on C5 equatorial; C9 on C8 equatorial; N13 on C12 equatorial | 0.75 |
| 5 | C1-O2-C3-O4 1°; O2-C3-C5-C6 -170°; C7-C8-C9-C10 -158°; C8-C12-N13-O14 118°; C3 on C5 equatorial; C9 on C8 equatorial; N13 on C12 equatorial | 1.10 |